# Heats of reaction, computed (isolated molecules, 298.15 K, ±0.04 eV)

reaction: type | ΔH (eV) | Gibbs energy of reaction (eV) | log10 K
NCOC(=O)c1cccc(Cl)c1 + ClCl (chlorine) ⇌ NC(Cl)OC(=O)c1cccc(Cl)c1 + Cl (hydrogen chloride): chlorination of a saturated carbon | -1.235 | -1.211 | 20.5
NCOC(=O)c1cccc(Cl)c1 + O[N+](=O)[O-] (nitric acid) ⇌ NCOC(=O)c1cc(Cl)cc([N+](=O)[O-])c1 + O (water): nitration of the aromatic ring with nitric acid | -1.165 | -1.120 | 18.9
NCOC(=O)c1cccc(N)c1 + ClCl (chlorine) ⇌ NCOC(=O)c1cc(N)ccc1Cl + Cl (hydrogen chloride): chlorination of the aromatic ring | -1.039 | -1.022 | 17.3
NCOC(=O)c1cccc(N)c1 + ClCl (chlorine) ⇌ Nc1cccc(C(=O)OC(N)Cl)c1 + Cl (hydrogen chloride): chlorination of a saturated carbon | -1.315 | -1.275 | 21.6
NCc1cccc(C(=O)OCBr)c1 + ClCl (chlorine) ⇌ NCc1ccc(Cl)c(C(=O)OCBr)c1 + Cl (hydrogen chloride): chlorination of the aromatic ring | -0.979 | -0.972 | 16.4
NCc1cccc(C(=O)OCBr)c1 + O[N+](=O)[O-] (nitric acid) ⇌ NCc1cc(C(=O)OCBr)ccc1[N+](=O)[O-] + O (water): nitration of the aromatic ring with nitric acid | -1.101 | -1.035 | 17.5
NCc1cccc(C(=O)OCC(=O)O)c1 ⇌ COC(=O)c1cccc(CN)c1 + O=C=O (carbon dioxide): loss of carbon dioxide | -0.347 | -0.838 | 14.2
NCc1cccc(C(=O)OCC(=O)O)c1 + O[N+](=O)[O-] (nitric acid) ⇌ NCc1ccc([N+](=O)[O-])c(C(=O)OCC(=O)O)c1 + O (water): nitration of the aromatic ring with nitric acid | -1.061 | -0.993 | 16.8
NCc1cccc(C(=O)OCC(F)(F)F)c1 + O (water) ⇌ NCc1cccc(C(=O)O)c1 + OCC(F)(F)F: hydrolysis of the C(=O)-O bond | 0.088 | 0.007 | -0.1
NCc1cccc(C(=O)OCC(F)(F)F)c1 + O[N+](=O)[O-] (nitric acid) ⇌ NCc1cc(C(=O)OCC(F)(F)F)cc([N+](=O)[O-])c1 + O (water): nitration of the aromatic ring with nitric acid | -1.261 | -1.192 | 20.1
NCc1cccc(C(=O)OCC(N)=O)c1 + O (water) ⇌ NC(=O)CO + NCc1cccc(C(=O)O)c1: hydrolysis of the C(=O)-O bond | 0.083 | 0.005 | -0.1
NCc1cccc(C(=O)OCC(N)=O)c1 + O[N+](=O)[O-] (nitric acid) ⇌ NCc1ccc([N+](=O)[O-])c(C(=O)OCC(N)=O)c1 + O (water): nitration of the aromatic ring with nitric acid | -1.098 | -0.997 | 16.9
NCc1cccc(C(=O)OCC=O)c1 + ClCl (chlorine) ⇌ NCc1cccc(C(=O)OCC=O)c1Cl + Cl (hydrogen chloride): chlorination of the aromatic ring | -1.080 | -1.027 | 17.4
NCc1cccc(C(=O)OCC=O)c1 + [H][H] (hydrogen) ⇌ NCc1cccc(C(=O)OCCO)c1: hydrogenation of the C=O bond | -0.889 | -0.491 | 8.3
NCc1cccc(C(=O)OCCl)c1 + ClCl (chlorine) ⇌ NCc1cc(Cl)cc(C(=O)OCCl)c1 + Cl (hydrogen chloride): chlorination of the aromatic ring | -1.314 | -1.275 | 21.5
NCc1cccc(C(=O)OCCl)c1 + O (water) ⇌ NCc1cccc(C(=O)OCO)c1 + Cl (hydrogen chloride): exchange of chlorine for hydroxyl | -0.175 | -0.124 | 2.1
NCc1cccc(C(=O)OCO)c1 + O[N+](=O)[O-] (nitric acid) ⇌ NCc1cc(C(=O)OCO)ccc1[N+](=O)[O-] + O (water): nitration of the aromatic ring with nitric acid | -1.175 | -1.095 | 18.5
NCc1cccc(C(=O)OCO)c1 + ClCl (chlorine) ⇌ NC(Cl)c1cccc(C(=O)OCO)c1 + Cl (hydrogen chloride): chlorination of a saturated carbon | -1.455 | -1.409 | 23.8
NCc1cccc(C(=O)OCS)c1 + C (methane) ⇌ CN (methylamine) + Cc1cccc(C(=O)OCS)c1: exchange of groups with methane | 0.178 | 0.068 | -1.2
NCc1cccc(C(=O)OCS)c1 + O[N+](=O)[O-] (nitric acid) ⇌ NCc1cccc(C(=O)OCS)c1[N+](=O)[O-] + O (water): nitration of the aromatic ring with nitric acid | -1.018 | -0.929 | 15.7
NCc1cccc(C(=O)OC[N+](=O)[O-])c1 + C (methane) ⇌ Cc1cccc(CN)c1 + O=COC[N+](=O)[O-]: exchange of groups with methane | 0.503 | 0.345 | -5.8
NCc1cccc(C(=O)OC[N+](=O)[O-])c1 + ClCl (chlorine) ⇌ NC(Cl)c1cccc(C(=O)OC[N+](=O)[O-])c1 + Cl (hydrogen chloride): chlorination of a saturated carbon | -1.445 | -1.394 | 23.6
NCc1cccc(C(=O)OCc2ccccc2)c1 + C (methane) ⇌ COC(=O)c1cccc(CN)c1 + Cc1ccccc1 (toluene): exchange of groups with methane | 0.177 | 0.006 | -0.1
NCc1cccc(C(=O)OCc2ccccc2)c1 + ClCl (chlorine) ⇌ NCc1ccc(Cl)c(C(=O)OCc2ccccc2)c1 + Cl (hydrogen chloride): chlorination of the aromatic ring | -1.053 | -1.028 | 17.4